## Heats of reaction, calculated (isolated molecules, 298.15 K, ±3 kJ/mol)

reaction                                                                              type                                             reaction enthalpy (kJ/mol)
NCc1c[nH]c2cc(C=O)ccc12 + C -> CN + Cc1c[nH]c2cc(C=O)ccc12                            exchange of groups with methane                  16.9
NCc1c[nH]c2cc(C=O)ccc12 + CO -> COC(O)c1ccc2c(CN)c[nH]c2c1                            addition of methanol to the carbonyl group       -28.5
NCc1c[nH]c2cc(F)ccc12 + ClCl -> NCc1c[nH]c2c(Cl)c(F)ccc12 + Cl                        chlorination of the aromatic ring                -117.7
NCc1c[nH]c2cc(F)ccc12 + O[N+](=O)[O-] -> NCc1c([N+](=O)[O-])[nH]c2cc(F)ccc12 + O      nitration of the aromatic ring with nitric acid  -128.6
NCc1c[nH]c2cc(S)ccc12 + ClCl -> NCc1c(Cl)[nH]c2cc(S)ccc12 + Cl                        chlorination of the aromatic ring                -117.8
NCc1c[nH]c2cc(S)ccc12 + O[N+](=O)[O-] -> NCc1c[nH]c2cc(S)c([N+](=O)[O-])cc12 + O      nitration of the aromatic ring with nitric acid  -120.6
NCc1c[nH]c2cc([N+](=O)[O-])ccc12 + ClCl -> NC(Cl)c1c[nH]c2cc([N+](=O)[O-])ccc12 + Cl  chlorination of a saturated carbon               -144.8
NCc1c[nH]c2cc([N+](=O)[O-])ccc12 + C -> CN + Cc1c[nH]c2cc([N+](=O)[O-])ccc12          exchange of groups with methane                  17.1
NCc1ccc2c(Br)c[nH]c2c1 + C -> CN + Cc1ccc2c(Br)c[nH]c2c1                              exchange of groups with methane                  18.1
NCc1ccc2c(Br)c[nH]c2c1 + Cl -> NCc1ccc2c(Cl)c[nH]c2c1 + Br                            exchange of bromine for chlorine                 7.1
NCc1ccc2c(C(=O)O)c[nH]c2c1 -> NCc1ccc2cc[nH]c2c1 + O=C=O                              loss of carbon dioxide                           -4.1
NCc1ccc2c(C(=O)O)c[nH]c2c1 + ClCl -> NC(Cl)c1ccc2c(C(=O)O)c[nH]c2c1 + Cl              chlorination of a saturated carbon               -142.0